Acidities of Oc1ccncc1C(F)(F)F (computed, isolated molecules, 298.15 K, ±2 kJ/mol):

{"ion_formed": "[O-]c1ccncc1C(F)(F)F", "atom": "O", "deprotonation_enthalpy_kj_per_mol": 1370.8}